## Deprotonation enthalpies of NCCCCCOS(=O)(=O)O, computed (isolated molecules, 298.15 K, ±2 kJ/mol)

ion formed	atom	deprotonation enthalpy (kJ/mol)
NCCCCCOS(=O)(=O)[O-]	O	1324